Computed geometry (gas phase, Å, at the energy minimum):

49
C15H26N6OS
H 0.98 -1.71 -1.76
C -1.24 -1.09 1.35
H -2.01 -2.08 -1.35
H 3.24 0.83 0.57
C -0.99 -0.64 -0.08
O -4.29 3.84 -2.20
H 1.30 -2.29 3.83
C 3.23 -1.60 3.00
C 1.79 -1.98 2.91
H -0.87 3.32 -1.24
N -5.04 2.67 -2.06
H -0.05 -2.77 -2.69
H 0.59 3.31 0.38
H 1.56 -1.60 0.87
C -3.04 2.34 -1.42
H -1.37 -0.74 -3.48
N -0.70 2.38 -0.93
C -0.03 -1.82 -2.15
C 2.37 1.41 0.85
H -1.78 -3.31 2.69
H 1.47 2.23 -2.25
N 1.47 1.52 -0.29
H 3.38 -0.75 3.67
H -0.26 -3.79 3.02
H 0.32 -0.73 -3.98
N -4.29 1.78 -1.60
H 1.86 0.90 1.67
H 0.00 -0.20 -0.16
H 2.71 2.39 1.21
N -3.03 3.59 -1.78
H 2.51 3.16 -1.15
C -1.00 -1.90 -0.98
H -2.29 -1.38 1.47
H 3.00 1.54 -1.70
N -0.84 -2.98 2.83
C 1.08 -1.93 1.78
H -1.03 -0.30 2.08
C 2.15 2.15 -1.41
C -1.87 1.62 -0.91
S -0.59 -3.32 0.10
C -0.37 -2.31 1.65
H -0.20 0.29 -2.65
H -0.13 1.81 1.00
C 0.30 2.29 0.11
H 3.83 -2.43 3.40
C -2.03 0.33 -0.54
C -0.34 -0.68 -3.12
H -3.04 -0.05 -0.60
H 3.63 -1.34 2.02
SMILES: C/C=C/[C@@]1(N)C[C@H](/C=C(\NCN(C)C)c2nnon2)[C@@H](CC)S1

32
C11H20O
H -3.21 0.52 -0.74
H -1.37 1.39 -0.09
H 3.11 3.44 2.38
H 1.89 -0.84 0.73
H 1.60 1.71 3.42
O 1.90 0.79 -0.53
C 0.77 1.44 0.04
H -3.24 -0.75 0.48
C -0.52 0.90 -0.57
C -1.88 -1.17 -1.15
C -1.97 -2.69 -1.06
C -3.16 -0.56 -0.59
H -1.98 -3.01 -0.02
C 0.66 -1.24 -0.99
H -0.11 0.89 2.02
C 1.72 1.82 2.34
C 1.88 -0.61 -0.34
H 3.85 1.87 2.15
H -1.81 -0.89 -2.21
C -0.63 -0.63 -0.45
H -2.89 -3.04 -1.52
H 0.71 -1.09 -2.07
H 2.80 -0.99 -0.78
H -1.14 -3.18 -1.56
H -0.71 -0.89 0.61
H -0.54 1.17 -1.63
H 0.88 2.48 -0.25
C 2.99 2.48 1.89
H 0.69 -2.32 -0.81
C 0.75 1.35 1.55
H 3.00 2.62 0.81
H -4.04 -0.99 -1.07
SMILES: C/C=C\[C@@H]1C[C@@H](C(C)C)CCO1